## Tautomers, computed (isolated molecules, 298.15 K, from a machine-learned potential, ±1.7 kJ/mol)

tautomer A: tautomer B, ΔH (A to B) (kJ/mol), ΔG (A to B) (kJ/mol), B at equilibrium (%)
- C#CCC(=O)NCCC: C#CCC(O)=NCCC, 67.2, 67.9, <1
- C#CCC(=O)NCCC: C#CC=C(O)NCCC, 69.5, 69.4, <1
- C#CCC(=O)NCCCO: C#CCC(O)=NCCCO, 77.5, 74.8, <1
- C#CCC(=O)NCCCO: C#CC=C(O)NCCCO, 85.2, 81.0, <1
- C#CCC(=O)NCCN: C#CC=C(O)NCCN, 65.7, 70.9, <1
- C#CCC(=O)NCCN: C#CCC(O)=NCCN, 56.3, 60.3, <1